# Bond lengths and angles of CS[C@@]1([C@@H](N)C#N)CCC[C@@H](C(C)(C)CNO)C[C@H]1CO (calculated, gas phase, atoms numbered as in the SMILES, hydrogens last)

bond,length (Å)
C1-S2,1.807
S2-C3,1.829
C3-C4,1.569
C4-N5,1.463
C4-C6,1.479
C6#N7,1.157
C3-C8,1.544
C8-C9,1.530
C9-C10,1.529
C10-C11,1.529
C11-C12,1.552
C12-C13,1.530
C12-C14,1.535
C12-C15,1.540
C15-N16,1.458
N16-O17,1.441
C11-C18,1.534
C18-C19,1.537
C19-C20,1.540
C20-O21,1.411
C19-C3,1.564

angle,value (degrees)
C1-S2-C3,103.3
S2-C3-C4,110.8
S2-C3-C8,112.5
S2-C3-C19,108.0
C4-C3-C8,107.4
C4-C3-C19,109.0
C8-C3-C19,109.1
C3-C4-N5,113.6
C3-C4-C6,113.2
N5-C4-C6,109.5
C4-C6-N7,175.1
C3-C8-C9,119.5
C8-C9-C10,118.4
C9-C10-C11,113.8